Calculated conformers (gas phase, atoms numbered as in the SMILES, hydrogens last, ±0.1 kcal/mol):

**CC#C[C@H](CO)CCc1ccccc1**

conformer: shape, relative energy (kcal/mol)
1: C3-C4-C5-O6 -59°; C4-C5-O6-H21 57°; C3-C4-C7-C8 -59°; C4-C7-C8-C9 -60°; C7-C8-C9-C10 -78°, 0.00
2: C3-C4-C5-O6 57°; C4-C5-O6-H21 -53°; C3-C4-C7-C8 -61°; C4-C7-C8-C9 -61°; C7-C8-C9-C10 102°, 0.01
3: C3-C4-C5-O6 -59°; C4-C5-O6-H21 56°; C3-C4-C7-C8 -59°; C4-C7-C8-C9 -59°; C7-C8-C9-C10 -76°, 0.02
4: C3-C4-C5-O6 -63°; C4-C5-O6-H21 56°; C3-C4-C7-C8 -179°; C4-C7-C8-C9 57°; C7-C8-C9-C10 63°, 1.02
5: C3-C4-C5-O6 175°; C4-C5-O6-H21 -178°; C3-C4-C7-C8 -60°; C4-C7-C8-C9 -60°; C7-C8-C9-C10 -74°, 1.46

**CC#C[C@H](CO)CNC(C)=O**

1: C3-C4-C5-O6 -65°; C4-C5-O6-H18 -80°; C3-C4-C7-N8 -174°; C4-C7-N8-C9 -93°; C7-N8-C9-C10 -178°; hydrogen bond O6-H···O11 1.91 Å, 0.00
2: C3-C4-C5-O6 -63°; C4-C5-O6-H18 58°; C3-C4-C7-N8 177°; C4-C7-N8-C9 75°; C7-N8-C9-C10 -177°, 1.71
3: C3-C4-C5-O6 -58°; C4-C5-O6-H18 58°; C3-C4-C7-N8 -61°; C4-C7-N8-C9 -75°; C7-N8-C9-C10 174°, 1.78
4: C3-C4-C5-O6 179°; C4-C5-O6-H18 -59°; C3-C4-C7-N8 -64°; C4-C7-N8-C9 -74°; C7-N8-C9-C10 173°, 2.85
5: C3-C4-C5-O6 179°; C4-C5-O6-H18 -178°; C3-C4-C7-N8 -167°; C4-C7-N8-C9 124°; C7-N8-C9-C10 -178°; hydrogen bond N8-H···O6 2.12 Å, 3.19

**CC#C[C@H](CO)Cc1ccccc1**

1: C3-C4-C5-O6 -62°; C4-C5-O6-H20 57°; C3-C4-C7-C8 -175°; C4-C7-C8-C9 -96°, 0.00
2: C3-C4-C5-O6 57°; C4-C5-O6-H20 -54°; C3-C4-C7-C8 -63°; C4-C7-C8-C9 96°, 0.56
3: C3-C4-C5-O6 177°; C4-C5-O6-H20 -179°; C3-C4-C7-C8 64°; C4-C7-C8-C9 93°, 1.18
4: C3-C4-C5-O6 179°; C4-C5-O6-H20 86°; C3-C4-C7-C8 76°; C4-C7-C8-C9 111°, 1.60
5: C3-C4-C5-O6 175°; C4-C5-O6-H20 -73°; C3-C4-C7-C8 -67°; C4-C7-C8-C9 -87°, 1.74